# Bond dissociation enthalpy by substituent (calculated, gas phase, 298.15 K, ±2 kJ/mol)

substituent: molecule; product; bond dissociation enthalpy (kJ/mol)
- methoxy: COCNC(=O)CC(C)C; COC[N]C(=O)CC(C)C + [H]; 450.0
- mercapto: CC(C)CC(=O)NCS; CC(C)CC(=O)[N]CS + [H]; 450.9
- cyclopropyl: CC(C)CC(=O)NCC1CC1; CC(C)CC(=O)[N]CC1CC1 + [H]; 452.9
- hydroxy: CC(C)CC(=O)NCO; CC(C)CC(=O)[N]CO + [H]; 455.6
- phenoxy: CC(C)CC(=O)NCOc1ccccc1; CC(C)CC(=O)[N]COc1ccccc1 + [H]; 460.2

- H: CC(=O)OC(=O)CC(F)F; CC(=O)O[C]=O + [CH2]C(F)F; 375.7
- hydroxymethyl: O=C(CCO)OC(=O)CC(F)F; O=[C]OC(=O)CCO + [CH2]C(F)F; 376.8
- tert-butyl: CC(C)(C)CC(=O)OC(=O)CC(F)F; CC(C)(C)CC(=O)O[C]=O + [CH2]C(F)F; 377.4
- propynyl: CC#CCC(=O)OC(=O)CC(F)F; CC#CCC(=O)O[C]=O + [CH2]C(F)F; 381.7
- 4-methylphenyl: Cc1ccc(CC(=O)OC(=O)CC(F)F)cc1; Cc1ccc(CC(=O)O[C]=O)cc1 + [CH2]C(F)F; 384.0

- amino: COP(OC)OCN; [CH3] + COP([O])OCN; 233.8
- hydroxy: COP(OC)OCO; [CH3] + COP([O])OCO; 236.6
- isopropyl: COP(OC)OCC(C)C; [CH3] + COP([O])OCC(C)C; 239.7
- cyclopropyl: COP(OC)OCC1CC1; [CH3] + COP([O])OCC1CC1; 240.3
- acetamido: COP(OC)OCNC(C)=O; [CH3] + COP([O])OCNC(C)=O; 249.7